# Conformers, computed (gas phase, atoms numbered as in the SMILES, hydrogens last, machine-learned potential, ±0.4 kJ/mol)

## CSCC(=O)N(C)CC=O

{"conformer": "1", "shape": "C1-S2-C3-C4 -54°; S2-C3-C4-O5 103°; C3-C4-N6-C7 14°; C4-N6-C8-C9 -79°; N6-C8-C9-O10 -1°", "energy_above_the_lowest_kj_per_mol": 0.00}
{"conformer": "2", "shape": "C1-S2-C3-C4 -58°; S2-C3-C4-O5 103°; C3-C4-N6-C7 -12°; C4-N6-C8-C9 87°; N6-C8-C9-O10 1°", "energy_above_the_lowest_kj_per_mol": 1.93}
{"conformer": "3", "shape": "C1-S2-C3-C4 -48°; S2-C3-C4-O5 109°; C3-C4-N6-C7 177°; C4-N6-C8-C9 88°; N6-C8-C9-O10 9°", "energy_above_the_lowest_kj_per_mol": 3.11}
{"conformer": "4", "shape": "C1-S2-C3-C4 -57°; S2-C3-C4-O5 104°; C3-C4-N6-C7 -173°; C4-N6-C8-C9 -80°; N6-C8-C9-O10 8°", "energy_above_the_lowest_kj_per_mol": 5.22}
{"conformer": "5", "shape": "C1-S2-C3-C4 -64°; S2-C3-C4-O5 103°; C3-C4-N6-C7 4°; C4-N6-C8-C9 108°; N6-C8-C9-O10 135°", "energy_above_the_lowest_kj_per_mol": 7.60}

## CC(=O)N/C=C(\O)Cc1ccc([N+](=O)[O-])cc1

{"conformer": "1", "shape": "C1-C2-N4-C5 -176°; C2-N4-C5-C6 -33°; C5-C6-O7-H23 26°; C5-C6-C8-C9 8°; C6-C8-C9-C10 86°; hydrogen bond O7-H···O3 1.65 Å", "energy_above_the_lowest_kj_per_mol": 0.00}
{"conformer": "2", "shape": "C1-C2-N4-C5 176°; C2-N4-C5-C6 34°; C5-C6-O7-H23 -26°; C5-C6-C8-C9 -4°; C6-C8-C9-C10 95°; hydrogen bond O7-H···O3 1.65 Å", "energy_above_the_lowest_kj_per_mol": 0.08}
{"conformer": "3", "shape": "C1-C2-N4-C5 177°; C2-N4-C5-C6 33°; C5-C6-O7-H23 -27°; C5-C6-C8-C9 112°; C6-C8-C9-C10 79°; hydrogen bond O7-H···O3 1.65 Å", "energy_above_the_lowest_kj_per_mol": 0.27}
{"conformer": "4", "shape": "C1-C2-N4-C5 178°; C2-N4-C5-C6 32°; C5-C6-O7-H23 -26°; C5-C6-C8-C9 115°; C6-C8-C9-C10 -74°; hydrogen bond O7-H···O3 1.66 Å", "energy_above_the_lowest_kj_per_mol": 1.29}
{"conformer": "5", "shape": "C1-C2-N4-C5 176°; C2-N4-C5-C6 32°; C5-C6-O7-H23 -25°; C5-C6-C8-C9 -114°; C6-C8-C9-C10 -79°; hydrogen bond O7-H···O3 1.65 Å", "energy_above_the_lowest_kj_per_mol": 1.42}

## CS(=O)(=O)c1cc(C#C[C@@H]2CCCc3c[nH]nc3C2)c[nH]1

{"conformer": "1", "shape": "C1-S2-C5-C6 -79°", "energy_above_the_lowest_kj_per_mol": 0.00}
{"conformer": "2", "shape": "C1-S2-C5-C6 -78°", "energy_above_the_lowest_kj_per_mol": 0.78}
{"conformer": "3", "shape": "C1-S2-C5-C6 -80°", "energy_above_the_lowest_kj_per_mol": 1.00}
{"conformer": "4", "shape": "C1-S2-C5-C6 79°", "energy_above_the_lowest_kj_per_mol": 1.15}
{"conformer": "5", "shape": "C1-S2-C5-C6 78°", "energy_above_the_lowest_kj_per_mol": 1.72}

## O=C(O)[C@@]12CC[C@@H]1N[C@@](B(O)O)([C@@H](O)[C@@H]1CCCSCC1)C2

{"conformer": "1", "shape": "O1-C2-O3-H23 0°; O1-C2-C4-C5 136°; N8-C9-B10-O11 3°; C9-B10-O11-H30 178°; C9-B10-O12-H31 -12°; hydrogen bond O12-H···O14 2.08 Å", "energy_above_the_lowest_kj_per_mol": 0.00}
{"conformer": "2", "shape": "O1-C2-O3-H23 2°; O1-C2-C4-C5 -83°; N8-C9-B10-O11 96°; C9-B10-O11-H30 1°; C9-B10-O12-H31 176°; hydrogen bond O11-H···O14 1.80 Å", "energy_above_the_lowest_kj_per_mol": 3.82}
{"conformer": "3", "shape": "O1-C2-O3-H23 178°; O1-C2-C4-C5 3°; N8-C9-B10-O11 32°; C9-B10-O11-H30 -11°; C9-B10-O12-H31 176°; hydrogen bond O3-H···O14 1.86 Å; hydrogen bond N8-H···O14 2.14 Å; hydrogen bond O11-H···N8 2.16 Å", "energy_above_the_lowest_kj_per_mol": 8.76}
{"conformer": "4", "shape": "O1-C2-O3-H23 -1°; O1-C2-C4-C5 9°; N8-C9-B10-O11 67°; C9-B10-O11-H30 18°; C9-B10-O12-H31 179°; hydrogen bond O11-H···O14 1.89 Å", "energy_above_the_lowest_kj_per_mol": 11.56}
{"conformer": "5", "shape": "O1-C2-O3-H23 -177°; O1-C2-C4-C5 -89°; N8-C9-B10-O11 -138°; C9-B10-O11-H30 -177°; C9-B10-O12-H31 177°; hydrogen bond O14-H···N8 2.24 Å", "energy_above_the_lowest_kj_per_mol": 32.73}

## O=C(O)[C@@]12CC[C@@H]1N[C@@](B(O)O)([C@H](O)[C@H]1CCCSCC1)C2

{"conformer": "1", "shape": "O1-C2-O3-H23 0°; O1-C2-C4-C5 136°; N8-C9-B10-O11 69°; C9-B10-O11-H30 14°; C9-B10-O12-H31 178°; hydrogen bond O11-H···O14 1.92 Å", "energy_above_the_lowest_kj_per_mol": 0.00}
{"conformer": "2", "shape": "O1-C2-O3-H23 0°; O1-C2-C4-C5 12°; N8-C9-B10-O11 14°; C9-B10-O11-H30 177°; C9-B10-O12-H31 2°; hydrogen bond O14-H···N8 2.00 Å", "energy_above_the_lowest_kj_per_mol": 1.82}
{"conformer": "3", "shape": "O1-C2-O3-H23 0°; O1-C2-C4-C5 7°; N8-C9-B10-O11 31°; C9-B10-O11-H30 -14°; C9-B10-O12-H31 -176°; hydrogen bond O11-H···N8 2.13 Å", "energy_above_the_lowest_kj_per_mol": 4.57}
{"conformer": "4", "shape": "O1-C2-O3-H23 0°; O1-C2-C4-C5 153°; N8-C9-B10-O11 -142°; C9-B10-O11-H30 179°; C9-B10-O12-H31 -15°; hydrogen bond O12-H···N8 2.16 Å; hydrogen bond O14-H···O12 2.27 Å", "energy_above_the_lowest_kj_per_mol": 14.26}
{"conformer": "5", "shape": "O1-C2-O3-H23 -1°; O1-C2-C4-C5 4°; N8-C9-B10-O11 -130°; C9-B10-O11-H30 -178°; C9-B10-O12-H31 180°; hydrogen bond O14-H···O12 2.15 Å", "energy_above_the_lowest_kj_per_mol": 32.37}

## O=C(O)[C@@]12CC[C@@H]1N[C@](B(O)O)([C@@H](O)[C@@H]1CCCSCC1)C2

{"conformer": "1", "shape": "O1-C2-O3-H23 0°; O1-C2-C4-C5 6°; N8-C9-B10-O11 -23°; C9-B10-O11-H30 179°; C9-B10-O12-H31 178°; hydrogen bond N8-H···O11 2.21 Å; hydrogen bond O14-H···N8 2.16 Å", "energy_above_the_lowest_kj_per_mol": 0.00}
{"conformer": "2", "shape": "O1-C2-O3-H23 0°; O1-C2-C4-C5 175°; N8-C9-B10-O11 -14°; C9-B10-O11-H30 178°; C9-B10-O12-H31 -179°; hydrogen bond N8-H···O11 2.13 Å; hydrogen bond O14-H···N8 2.05 Å", "energy_above_the_lowest_kj_per_mol": 11.46}
{"conformer": "3", "shape": "O1-C2-O3-H23 0°; O1-C2-C4-C5 -163°; N8-C9-B10-O11 40°; C9-B10-O11-H30 19°; C9-B10-O12-H31 -172°; hydrogen bond O11-H···O1 1.85 Å", "energy_above_the_lowest_kj_per_mol": 12.97}
{"conformer": "4", "shape": "O1-C2-O3-H23 -1°; O1-C2-C4-C5 -114°; N8-C9-B10-O11 -49°; C9-B10-O11-H30 178°; C9-B10-O12-H31 -174°; hydrogen bond O14-H···O11 2.21 Å", "energy_above_the_lowest_kj_per_mol": 18.62}